# Geometry (computed, gas phase, Å, at the energy minimum)

24
C11H10O3
H -1.1441 0.0824 -5.3038
H 0.1488 -1.4060 -1.7317
C 0.1971 -0.2284 -3.5675
C -0.0070 -0.6038 2.2975
O 0.2531 1.1033 -4.0703
C 0.2678 0.6525 -1.2600
C 0.6118 1.7147 2.3269
C 0.2666 0.5818 0.2048
H -1.7944 0.6930 -3.6899
H 0.8104 -0.9323 -4.1200
H 0.3549 1.6419 -1.6944
C 0.1976 -0.3872 -2.0977
C 0.5817 1.7306 0.9375
C -0.0360 -0.5856 0.9078
H 0.8621 2.6145 2.8701
O -0.6467 -2.9008 2.4103
C -0.3436 -1.8799 2.9752
H -0.3093 -1.4961 0.3938
C -0.9480 0.3586 -4.2758
C 0.3203 0.5467 3.0170
O -0.2782 -1.7945 4.3200
H 0.3383 0.5203 4.0956
H -0.5136 -2.6704 4.6495
H 0.8105 2.6447 0.4052
SMILES: O=C(O)c1cccc(/C=C/[C@H]2CO2)c1

24
C11H10O3
C -1.0720 1.2613 -0.7301
H -2.7082 -0.2645 -4.1720
C 0.9750 0.1569 2.2229
O -0.6525 -0.5193 -3.7047
H -0.7784 1.3372 1.9410
H -1.0293 -1.3000 -1.7709
O 0.0668 0.9928 4.2650
H 2.7524 -1.0468 2.2294
O 1.9178 -0.2627 4.3477
C -2.0156 -0.9431 -3.6895
C -1.6401 0.7956 -1.8510
H -1.4115 2.2177 -0.3498
C -0.0126 0.7552 1.4462
H -2.1693 -1.9972 -3.8810
C 0.9133 0.3545 3.6917
C -1.3647 -0.5252 -2.4493
C 1.0117 -0.1333 -0.5369
H 2.7894 -1.2894 -0.2383
H 1.7756 -0.0724 5.2828
C 1.9849 -0.5926 1.6218
C 1.9990 -0.7283 0.2392
H -2.3682 1.4154 -2.3593
C -0.0194 0.6036 0.0597
H 1.0558 -0.2156 -1.6143
SMILES: O=C(O)c1cccc(/C=C\[C@H]2CO2)c1

32
C16H14O2
H -2.8902 -2.1867 5.7962
C 0.9481 2.5732 -3.4911
C 1.4161 -0.1535 -3.2788
C -2.2331 -1.6885 4.1303
C -0.9176 -0.5611 -2.4292
H -1.0316 2.1257 -2.7934
H 3.3959 0.2851 -3.9770
H -0.8093 -1.5502 -2.8819
H 1.6000 -1.2171 -3.1948
H 0.7591 3.6343 -3.5738
H 2.9824 2.7193 -4.1648
H -2.0070 -1.2876 1.5626
C -1.0931 -1.0166 3.4600
C -1.1408 -0.8954 2.0760
O -2.1026 -1.7329 5.4729
C 0.1604 0.3505 -2.9434
H 1.8671 0.5111 4.0428
H 0.6813 0.5171 -0.4818
H 1.7800 0.7263 1.5886
H -1.8958 -0.1920 -2.7498
C -0.0090 -0.5142 4.1818
C 2.4290 0.6928 -3.7170
C 1.0226 0.1135 3.4984
O -3.1891 -2.1557 3.5633
C 0.9721 0.2342 2.1144
C 2.1974 2.0599 -3.8229
H -1.7081 -1.3831 -0.5523
C -0.0963 -0.1252 -0.0826
C -0.0614 1.7224 -3.0541
C -0.1042 -0.2724 1.3785
C -0.9381 -0.7208 -0.9330
H 0.0157 -0.6125 5.2560
SMILES: O=C(O)c1cccc(/C=C/Cc2ccccc2)c1